Conformers, computed (gas phase, atoms numbered as in the SMILES, hydrogens last, from a machine-learned potential, ±0.4 kJ/mol)

**CC(=O)O[C@@H]1CC[C@H]1P(C)C**

conformer,shape,ΔE (kJ/mol)
1,C1-C2-O4-C5 -179°; C2-O4-C5-C6 -167°; C7-C8-P9-C10 -67°,0.00
2,C1-C2-O4-C5 -180°; C2-O4-C5-C6 -154°; C7-C8-P9-C10 178°,0.21
3,C1-C2-O4-C5 -180°; C2-O4-C5-C6 -75°; C7-C8-P9-C10 -77°,0.88
4,C1-C2-O4-C5 -179°; C2-O4-C5-C6 -78°; C7-C8-P9-C10 166°,2.20
5,C1-C2-O4-C5 -180°; C2-O4-C5-C6 177°; C7-C8-P9-C10 -180°,2.79

**CC(=O)O[C@@H]1CC[C@H]1S**

conformer,shape,ΔE (kJ/mol)
1,C1-C2-O4-C5 -179°; C2-O4-C5-C6 -80°; C7-C8-S9-H19 50°,0.00
2,C1-C2-O4-C5 178°; C2-O4-C5-C6 179°; C7-C8-S9-H19 161°,0.07
3,C1-C2-O4-C5 -178°; C2-O4-C5-C6 -79°; C7-C8-S9-H19 -81°,3.69
4,C1-C2-O4-C5 -180°; C2-O4-C5-C6 -169°; C7-C8-S9-H19 -63°,6.01
5,C1-C2-O4-C5 179°; C2-O4-C5-C6 175°; C7-C8-S9-H19 167°,6.57